Bond dissociation enthalpies of C[Si](C)(C)C(O)CN, computed (isolated molecules, 298.15 K, from a machine-learned potential, ±0.5 kcal/mol):

| bond | radicals formed | bond dissociation enthalpy (kcal/mol) |
| --- | --- | --- |
| C-C | C[Si](C)(C)[CH]O + [CH2]N | 76.2 |
| C-Si | C[Si](C)C + NC[CH]O | 81.1 |
| C-N | [CH2]C(O)[Si](C)(C)C + amino radical ([NH2]) | 85.5 |
| C-H | C[Si](C)(C)[C](O)CN + hydrogen atom ([H]) | 87.8 |
| C-O | C[Si](C)(C)[CH]CN + hydroxyl radical ([OH]) | 91.0 |
| C-H | C[Si](C)(C)C(O)[CH]N + hydrogen atom ([H]) | 91.3 |
| C-Si | methyl radical ([CH3]) + C[Si](C)C(O)CN | 92.8 |
| O-H | C[Si](C)(C)C([O])CN + hydrogen atom ([H]) | 95.2 |
| N-H | C[Si](C)(C)C(O)C[NH] + hydrogen atom ([H]) | 100.4 |
| C-H | [CH2][Si](C)(C)C(O)CN + hydrogen atom ([H]) | 100.9 |